Conformers (computed, isolated molecules, atoms numbered as in the SMILES, hydrogens last, ±0.4 kJ/mol)

**CCC(=O)OC(=O)COC**

conformer,shape,energy above the lowest (kJ/mol)
1,C1-C2-C3-O4 3°; C2-C3-O5-C6 -157°; C3-O5-C6-O7 -142°; O5-C6-C8-O9 26°; C6-C8-O9-C10 -160°,0.0
2,C1-C2-C3-O4 -112°; C2-C3-O5-C6 -163°; C3-O5-C6-O7 -135°; O5-C6-C8-O9 27°; C6-C8-O9-C10 73°,2.4
3,C1-C2-C3-O4 -122°; C2-C3-O5-C6 158°; C3-O5-C6-O7 142°; O5-C6-C8-O9 -27°; C6-C8-O9-C10 159°,4.4
4,C1-C2-C3-O4 16°; C2-C3-O5-C6 -36°; C3-O5-C6-O7 -11°; O5-C6-C8-O9 179°; C6-C8-O9-C10 -76°,5.6
5,C1-C2-C3-O4 0°; C2-C3-O5-C6 -173°; C3-O5-C6-O7 -157°; O5-C6-C8-O9 158°; C6-C8-O9-C10 81°,6.1

**c1cc(/N=N/c2nnn[nH]2)[nH]n1**

conformer,shape,energy above the lowest (kJ/mol)
1,C2-C3-N4-N5 180°; N4-N5-C6-N7 180°,0.0
2,C2-C3-N4-N5 0°; N4-N5-C6-N7 -180°,6.1
3,C2-C3-N4-N5 0°; N4-N5-C6-N7 0°,12.0

**CP(C)N(C(=O)O)C(F)(F)F**

conformer,shape,energy above the lowest (kJ/mol)
1,C1-P2-N4-C5 52°; P2-N4-C5-O6 0°; N4-C5-O7-H18 180°; P2-N4-C8-F9 0°,0.0
2,C1-P2-N4-C5 -52°; P2-N4-C5-O6 -180°; N4-C5-O7-H18 -180°; P2-N4-C8-F9 0°,7.0
3,C1-P2-N4-C5 128°; P2-N4-C5-O6 -180°; N4-C5-O7-H18 -180°; P2-N4-C8-F9 -119°,7.6
4,C1-P2-N4-C5 -126°; P2-N4-C5-O6 -180°; N4-C5-O7-H18 0°; P2-N4-C8-F9 -119°,8.7
5,C1-P2-N4-C5 128°; P2-N4-C5-O6 0°; N4-C5-O7-H18 180°; P2-N4-C8-F9 119°,9.5

**O=C(O)[C@H](CS)c1cccs1**

conformer,shape,energy above the lowest (kJ/mol)
1,O1-C2-O3-H12 1°; O1-C2-C4-C5 25°; C2-C4-C5-S6 65°; C4-C5-S6-H16 -75°; C2-C4-C7-C8 -118°,0.0
2,O1-C2-O3-H12 2°; O1-C2-C4-C5 19°; C2-C4-C5-S6 172°; C4-C5-S6-H16 60°; C2-C4-C7-C8 -119°,2.0
3,O1-C2-O3-H12 -2°; O1-C2-C4-C5 127°; C2-C4-C5-S6 -58°; C4-C5-S6-H16 -62°; C2-C4-C7-C8 35°,6.5
4,O1-C2-O3-H12 -2°; O1-C2-C4-C5 -134°; C2-C4-C5-S6 171°; C4-C5-S6-H16 62°; C2-C4-C7-C8 65°,6.7
5,O1-C2-O3-H12 -2°; O1-C2-C4-C5 -139°; C2-C4-C5-S6 61°; C4-C5-S6-H16 -73°; C2-C4-C7-C8 62°,7.2

**CCO[C@H](Nc1ccc2nc[nH]c2c1)c1cc(NO)c(C)nn1**

conformer,shape,energy above the lowest (kJ/mol)
1,C1-C2-O3-C4 -178°; C2-O3-C4-N5 -64°; O3-C4-N5-C6 -79°; C4-N5-C6-C7 59°; O3-C4-C15-C16 12°,0.0
2,C1-C2-O3-C4 175°; C2-O3-C4-N5 -65°; O3-C4-N5-C6 119°; C4-N5-C6-C7 146°; O3-C4-C15-C16 -59°; hydrogen bond N5-H···N23 2.09 Å,1.8
3,C1-C2-O3-C4 -75°; C2-O3-C4-N5 -62°; O3-C4-N5-C6 -79°; C4-N5-C6-C7 60°; O3-C4-C15-C16 12°,4.9
4,C1-C2-O3-C4 69°; C2-O3-C4-N5 37°; O3-C4-N5-C6 82°; C4-N5-C6-C7 -28°; O3-C4-C15-C16 -41°; hydrogen bond N5-H···N23 2.08 Å,9.8
5,C1-C2-O3-C4 175°; C2-O3-C4-N5 -176°; O3-C4-N5-C6 176°; C4-N5-C6-C7 -65°; O3-C4-C15-C16 -116°,16.2

**CO[C@H](c1ccccc1)S(C)(=O)=O**

conformer,shape,energy above the lowest (kJ/mol)
1,C1-O2-C3-C4 -149°; O2-C3-C4-C5 -13°; O2-C3-S10-C11 65°,0.0
2,C1-O2-C3-C4 -71°; O2-C3-C4-C5 -35°; O2-C3-S10-C11 -53°,7.2
3,C1-O2-C3-C4 -171°; O2-C3-C4-C5 -47°; O2-C3-S10-C11 162°,12.3